Vibrations (computed, gas phase, harmonic)

**CS[C@@H]1CS[C@@H](N(C=O)S(=O)(=O)[C@@]2(C[C@@H](N)O)CC[C@H](S)S2)S1, C11H20N2O4S6**

Harmonic vibrations (cm^-1): 16, 31, 37, 44, 48, 62, 83, 98, 104, 127, 134, 142, 151, 170, 175, 188, 206, 209, 227, 243, 250, 265, 270, 276, 281, 290, 307, 324, 362, 367, 385, 404, 414, 433, 452, 458, 475, 492, 518, 530, 566, 588, 592, 626, 639, 674, 720, 748, 755, 772, 788, 798, 814, 860, 868, 894, 904, 919, 941, 965, 978, 980, 987, 1004, 1028, 1033, 1035, 1043, 1071, 1083, 1129, 1138, 1140, 1176, 1179, 1192, 1202, 1215, 1226, 1244, 1259, 1267, 1291, 1298, 1311, 1319, 1340, 1353, 1356, 1370, 1384, 1404, 1413, 1442, 1458, 1466, 1466, 1485, 1487, 1489, 1494, 1662, 1761, 2690, 3028, 3047, 3047, 3057, 3064, 3072, 3083, 3084, 3105, 3106, 3114, 3124, 3137, 3149, 3151, 3155, 3515, 3615, 3818
Zero-point energy: 204.8 kcal/mol
Entropy at 298.15 K (vibrations below 60 cm^-1 counted as 60): 722.6 J/(mol K)
Rotational constants (GHz): 0.267, 0.124, 0.101

**CS[C@@H]1CS[C@@]2(C(C)(C)C)COCC[C@@H]2[C@H](Cl)C1, C14H25ClOS2**

Harmonic vibrations (cm^-1): 45, 67, 92, 102, 112, 133, 153, 179, 181, 200, 209, 222, 234, 248, 263, 277, 303, 321, 327, 347, 351, 362, 378, 390, 417, 421, 452, 454, 484, 494, 508, 557, 604, 684, 693, 740, 746, 796, 830, 846, 859, 879, 887, 923, 948, 952, 958, 965, 974, 980, 986, 1023, 1040, 1047, 1054, 1067, 1087, 1114, 1128, 1135, 1157, 1184, 1189, 1214, 1241, 1249, 1256, 1262, 1273, 1287, 1293, 1308, 1321, 1345, 1353, 1361, 1379, 1383, 1389, 1394, 1397, 1398, 1411, 1420, 1431, 1464, 1476, 1483, 1489, 1492, 1493, 1500, 1510, 1511, 1519, 1520, 1529, 1544, 2978, 2979, 2998, 3035, 3040, 3040, 3041, 3044, 3045, 3055, 3056, 3064, 3106, 3107, 3108, 3112, 3120, 3120, 3122, 3130, 3140, 3144, 3153, 3153, 3162
Zero-point energy: 235.5 kcal/mol
Entropy at 298.15 K (vibrations below 60 cm^-1 counted as 60): 583.4 J/(mol K)
Rotational constants (GHz): 0.460, 0.236, 0.209

**CS[C@@H]1CS[C@@]2(C(C)(C)C)COCC[C@H]2[C@@H](Cl)C1, C14H25ClOS2**

Harmonic vibrations (cm^-1): 47, 69, 80, 94, 120, 144, 152, 166, 178, 195, 197, 226, 249, 263, 273, 292, 306, 313, 322, 331, 344, 346, 360, 383, 410, 417, 436, 447, 466, 516, 534, 569, 602, 625, 727, 742, 763, 791, 801, 836, 871, 874, 910, 931, 944, 945, 947, 958, 976, 982, 992, 1004, 1025, 1047, 1053, 1063, 1080, 1120, 1138, 1148, 1164, 1184, 1194, 1213, 1235, 1245, 1251, 1256, 1261, 1275, 1291, 1303, 1330, 1352, 1356, 1362, 1367, 1381, 1390, 1394, 1403, 1405, 1410, 1423, 1434, 1463, 1474, 1480, 1486, 1489, 1491, 1497, 1500, 1504, 1511, 1519, 1527, 1533, 2972, 2983, 3032, 3038, 3041, 3042, 3044, 3047, 3057, 3062, 3066, 3104, 3104, 3106, 3108, 3112, 3114, 3116, 3125, 3125, 3127, 3133, 3135, 3144, 3186
Zero-point energy: 235.3 kcal/mol
Entropy at 298.15 K (vibrations below 60 cm^-1 counted as 60): 585.4 J/(mol K)
Rotational constants (GHz): 0.400, 0.248, 0.224

**CS[C@@H]1CS[C@]2(C(C)(C)C)COCC[C@@H]2[C@@H](Cl)C1, C14H25ClOS2**

Harmonic vibrations (cm^-1): 38, 46, 49, 95, 96, 151, 159, 170, 184, 194, 207, 231, 237, 248, 253, 283, 308, 318, 321, 346, 352, 361, 372, 376, 414, 424, 430, 446, 484, 495, 548, 549, 625, 683, 709, 743, 752, 771, 800, 843, 859, 893, 908, 911, 949, 950, 955, 964, 965, 975, 987, 992, 1010, 1032, 1048, 1066, 1087, 1097, 1122, 1138, 1141, 1161, 1183, 1211, 1226, 1248, 1252, 1254, 1262, 1268, 1278, 1302, 1304, 1314, 1326, 1355, 1357, 1370, 1384, 1392, 1402, 1406, 1409, 1415, 1438, 1473, 1479, 1488, 1489, 1492, 1495, 1496, 1502, 1510, 1516, 1525, 1528, 1535, 3000, 3009, 3036, 3036, 3041, 3042, 3048, 3066, 3067, 3070, 3092, 3102, 3103, 3104, 3110, 3113, 3120, 3124, 3124, 3127, 3130, 3132, 3135, 3144, 3157
Zero-point energy: 235.1 kcal/mol
Entropy at 298.15 K (vibrations below 60 cm^-1 counted as 60): 588.8 J/(mol K)
Rotational constants (GHz): 0.479, 0.247, 0.219